# Enthalpies of homolysis of CC(C)C1CCCC1Cl, calculated (isolated molecules, 298.15 K, ±2 kJ/mol)

{"bond": "C-H", "radicals_formed": "[CH2]C(C)C1CCCC1Cl + hydrogen atom, [H]", "enthalpy_of_homolysis_kj_per_mol": 426.1}
{"bond": "C-H", "radicals_formed": "C[C](C)C1CCCC1Cl + hydrogen atom, [H]", "enthalpy_of_homolysis_kj_per_mol": 408.7}
{"bond": "C-H", "radicals_formed": "CC(C)C1[CH]CCC1Cl + hydrogen atom, [H]", "enthalpy_of_homolysis_kj_per_mol": 407.6}
{"bond": "C-H", "radicals_formed": "CC(C)C1C[CH]CC1Cl + hydrogen atom, [H]", "enthalpy_of_homolysis_kj_per_mol": 405.5}
{"bond": "C-H", "radicals_formed": "CC(C)C1CC[CH]C1Cl + hydrogen atom, [H]", "enthalpy_of_homolysis_kj_per_mol": 401.3}
{"bond": "C-H", "radicals_formed": "CC(C)C1CCC[C]1Cl + hydrogen atom, [H]", "enthalpy_of_homolysis_kj_per_mol": 399.5}
{"bond": "C-H", "radicals_formed": "CC(C)[C]1CCCC1Cl + hydrogen atom, [H]", "enthalpy_of_homolysis_kj_per_mol": 390.6}
{"bond": "C-C", "radicals_formed": "methyl radical, [CH3] + C[CH]C1CCCC1Cl", "enthalpy_of_homolysis_kj_per_mol": 371.9}
{"bond": "C-Cl", "radicals_formed": "CC(C)C1[CH]CCC1 + chlorine atom, [Cl]", "enthalpy_of_homolysis_kj_per_mol": 351.3}
{"bond": "C-C", "radicals_formed": "isopropyl radical, C[CH]C + ClC1[CH]CCC1", "enthalpy_of_homolysis_kj_per_mol": 350.7}